**Bonds broken and formed, calculated (gas phase, 298.15 K, bond dissociation enthalpies in kcal/mol, machine-learned potential, ±0.5 kcal/mol)**

CN1CCC(F)CC1 + N → NF + CN1CCCCC1
Broken: F-C in CN1CCC(F)CC1 115.4, N-H in N 107.2
Formed: F-N in NF 69.7, C-H in CN1CCCCC1 99.2
ΔH = 222.6 - 168.9 = 53.7 kcal/mol